Geometry and vibrations, computed (gas phase, Å, at the energy minimum):

C#C[C@@H]1CC[C@H](C=C)[C@]1(NN)S(C)(=O)=O, C10H16N2O2S

31
C10H16N2O2S
H -2.4837 1.1221 -2.0243
C -0.6397 -0.0129 1.2628
C -2.4577 -1.4851 2.0977
H 2.4325 -0.4972 -2.0618
H -2.8167 -2.4230 2.4952
H 2.3198 1.0498 0.9562
S 0.9250 -1.4461 -0.5086
H 1.4206 2.5020 1.3850
H 0.0965 1.2130 2.8905
H -1.5782 -1.0679 -1.1530
H -0.4613 -2.1023 1.9636
C 0.5509 1.3706 -0.2472
C -1.1708 -1.2997 1.8027
C 1.3219 1.4627 1.0796
H 2.0638 -2.2353 -2.3197
O 0.0369 -2.5750 -0.6004
N -2.1871 0.8663 -1.0937
H -0.3012 2.0555 -0.2040
C 1.6555 -1.2504 -2.1010
O 1.9655 -1.4492 0.4804
N -1.1805 -0.1380 -1.2340
C 1.9486 2.1458 -2.3742
C -0.1473 -0.0052 -0.2160
H 0.8777 -0.9852 -2.8105
C 0.5046 0.6159 2.0769
C 1.3162 1.7491 -1.4272
H 2.5044 2.4768 -3.2162
H -3.1845 -0.6939 1.9574
H -2.9904 0.4982 -0.5984
H -1.4683 0.7010 1.2311
H 1.1272 -0.1623 2.5109

Harmonic vibrations (cm^-1): 47, 76, 80, 95, 125, 163, 172, 186, 200, 213, 255, 266, 276, 290, 313, 324, 347, 372, 391, 414, 487, 499, 518, 566, 583, 628, 641, 651, 661, 708, 774, 806, 818, 886, 933, 943, 972, 981, 994, 997, 1009, 1027, 1039, 1060, 1091, 1114, 1147, 1162, 1180, 1226, 1249, 1256, 1294, 1307, 1312, 1314, 1328, 1344, 1353, 1355, 1366, 1395, 1451, 1464, 1468, 1493, 1515, 1522, 1673, 1687, 2170, 3030, 3039, 3067, 3072, 3084, 3121, 3134, 3139, 3171, 3173, 3206, 3233, 3460, 3479, 3495, 3586
Zero-point energy: 6.975 eV
Entropy at 298.15 K (vibrations below 60 cm^-1 counted as 60): 521.4 J/(mol K)
Rotational constants (GHz): 0.723, 0.536, 0.481

CO[C@@](C)(Cl)Cc1nnn[nH]1, C5H9ClN4O

20
C5H9ClN4O
C 0.4337 1.8575 -1.5962
N -0.1655 -1.6138 2.4080
H -0.3277 -2.3262 -0.0937
C -1.5986 0.1118 -0.5148
H -0.3550 2.4169 -1.0942
H 1.3089 -1.7492 -0.4273
N 1.1585 -0.0199 1.8438
H -1.5507 0.5839 0.4669
H 1.3447 2.4465 -1.6056
C -0.2122 -0.3447 -0.9209
Cl -0.3277 -1.0298 -2.6074
H -2.2622 -0.7471 -0.4589
N 1.0046 0.0644 3.1753
O 0.7485 0.6614 -0.8916
H 0.1366 1.6307 -2.6194
H 1.6937 0.6545 1.3254
C 0.3312 -1.4644 -0.0408
N 0.2126 -0.8978 3.5029
C 0.4342 -1.0499 1.3832
H -2.0075 0.8151 -1.2347

Harmonic vibrations (cm^-1): 50, 71, 98, 136, 192, 224, 239, 286, 300, 329, 363, 391, 423, 538, 614, 668, 712, 739, 790, 842, 913, 967, 1001, 1068, 1076, 1092, 1099, 1108, 1140, 1184, 1215, 1255, 1265, 1302, 1334, 1371, 1421, 1464, 1475, 1478, 1489, 1498, 1513, 1521, 1593, 3042, 3053, 3083, 3119, 3139, 3154, 3158, 3160, 3664
Zero-point energy: 4.242 eV
Entropy at 298.15 K (vibrations below 60 cm^-1 counted as 60): 432.9 J/(mol K)
Rotational constants (GHz): 2.019, 0.587, 0.518

O=C(Cc1cccs1)SCCF, C8H9FOS2

21
C8H9FOS2
H -2.5670 -2.6239 2.4819
H 0.3370 3.8992 -0.9603
H -0.9286 1.2692 -1.8789
S -0.6686 -1.0974 2.4190
H 1.9030 0.0156 1.8575
C 0.4490 -1.3932 1.1479
F -1.2155 2.9852 -2.8894
H -1.6479 -3.8750 0.3630
C 1.3540 0.4886 -0.1700
H 2.4958 -1.1055 0.6182
C 1.6428 -0.5093 0.9385
C -1.1698 -3.0282 0.8296
H 0.6045 -2.7923 -0.4816
H -1.7738 2.5712 -1.0029
C 0.0477 -2.4506 0.3782
S 0.7286 2.0372 0.4306
H 1.1710 2.5962 -1.8382
C 0.3646 2.8278 -1.1465
O 1.5041 0.2394 -1.3389
C -0.9599 2.3402 -1.6885
C -1.6710 -2.3944 1.9310

Harmonic vibrations (cm^-1): 5, 29, 36, 73, 106, 113, 214, 238, 250, 276, 339, 412, 483, 507, 529, 575, 617, 686, 708, 751, 762, 769, 785, 850, 871, 918, 934, 1034, 1053, 1056, 1068, 1087, 1098, 1170, 1223, 1236, 1263, 1285, 1320, 1321, 1395, 1420, 1466, 1473, 1474, 1518, 1575, 1750, 3063, 3070, 3084, 3124, 3127, 3153, 3212, 3227, 3256
Zero-point energy: 4.243 eV
Entropy at 298.15 K (vibrations below 60 cm^-1 counted as 60): 472.2 J/(mol K)
Rotational constants (GHz): 1.193, 0.374, 0.355

O=S(=O)(N[C@@H]1CCCOC1)C1CCCCC1, C11H21NO3S

37
C11H21NO3S
C -1.4089 -0.8268 2.8768
O -1.5351 2.0339 2.7566
O -0.4980 -2.1960 0.1821
C -2.4316 1.3316 3.6100
H 2.7700 1.2591 -2.0392
H -1.5764 -1.7828 2.3864
H 1.5338 -0.4832 -0.5497
H 3.2290 -1.2931 -2.3336
C 1.1069 -1.6380 -2.3206
H 3.2653 0.2708 -4.2483
H 0.5463 -0.4832 2.0225
C 1.9601 1.1461 -2.7664
H 1.8630 2.1018 -3.2823
N -0.8572 0.2218 0.6711
H -3.2577 0.0133 2.1383
C -0.4266 0.0086 2.0531
C -2.7142 -0.0639 3.0823
C 0.6609 0.8286 -2.0299
O -1.8338 -0.7616 -1.3574
H 2.6285 -2.0993 -3.7715
H 0.2886 -1.7255 -3.0400
H -0.1672 0.7842 -2.7408
H 0.1392 1.2737 3.6990
H 1.5550 -0.0060 -4.5333
H -3.3349 1.9349 3.6589
H 0.3709 2.0190 2.0973
H 1.1849 -2.5879 -1.7942
H 0.4292 1.6079 -1.3037
C -0.2805 1.3818 2.6916
H -1.6697 0.8070 0.5450
H -3.3619 -0.5962 3.7798
C 0.7693 -0.5223 -1.3328
H -0.9471 -1.0264 3.8480
C 2.3207 0.0416 -3.7538
S -0.7296 -0.9385 -0.4639
C 2.4050 -1.3099 -3.0534
H -1.9964 1.2747 4.6160

Harmonic vibrations (cm^-1): 24, 35, 46, 87, 108, 148, 174, 227, 234, 245, 259, 292, 321, 353, 372, 406, 420, 438, 462, 485, 495, 505, 521, 558, 628, 687, 776, 805, 837, 842, 866, 876, 882, 902, 905, 911, 916, 942, 980, 1028, 1037, 1053, 1057, 1064, 1070, 1095, 1099, 1124, 1141, 1160, 1174, 1189, 1210, 1222, 1234, 1244, 1282, 1289, 1303, 1310, 1322, 1328, 1329, 1345, 1363, 1368, 1376, 1379, 1388, 1389, 1393, 1396, 1401, 1419, 1453, 1489, 1490, 1492, 1495, 1497, 1498, 1501, 1513, 1515, 2986, 2998, 3019, 3020, 3027, 3027, 3031, 3041, 3044, 3046, 3077, 3080, 3081, 3085, 3092, 3098, 3109, 3113, 3115, 3122, 3592
Zero-point energy: 8.883 eV
Entropy at 298.15 K (vibrations below 60 cm^-1 counted as 60): 518.0 J/(mol K)
Rotational constants (GHz): 1.072, 0.256, 0.232